Electron affinities of radicals, computed (isolated molecules, 298.15 K, machine-learned potential, ±0.5 kcal/mol):

radical,anion,electron affinity (kcal/mol)
C=CCC(C)(C)C([O])=O,C=CCC(C)(C)C(=O)[O-],80.8
CS[C]1CC(=O)OC1=O,CS[C-]1CC(=O)OC1=O,56.5
CSC1[CH]C(=O)OC1=O,CSC1[CH-]C(=O)OC1=O,66.5
[CH2]C(=O)Nc1cc(C=O)ccn1,[CH2-]C(=O)Nc1cc(C=O)ccn1,53.6
CC(=O)[N]c1cc(C=O)ccn1,CC(=O)[N-]c1cc(C=O)ccn1,73.5
CC(C)C1CCCC1P([O])(=O)O,CC(C)C1CCCC1P(=O)([O-])O,97.5
[O]N=Cc1nccs1,[O-]N=Cc1nccs1,55.0